Enthalpies of isomers, computed (isolated molecules, 298.15 K)

C3H4BrF (±0.007 eV):

isomer: relative enthalpy (eV)
F/C=C\CBr: 0.000
F/C=C/CBr: 0.013

C12H8N2OS (±0.03 eV):

c1ccc(Oc2cc3scnc3cn2)cc1: 0.000
c1csc(-c2cc(-c3ccncc3)on2)c1: 1.398

C14H22N8OS (±0.015 eV):

CCOc1ncc(NC/C(=N/[C@@H]2CCCNCC2)n2ncnn2)s1: 0.000
CCOc1ncc(NC/C(=N\[C@@H]2CCCNCC2)n2ncnn2)s1: 0.056

C4H7F2NO2S (±0.02 eV):

CS(=O)(=O)CC(=N)C(F)F: 0.000
CS(=O)(=O)C/N=C/C(F)F: 0.412
CS(=O)(=O)[N@@]1C[C@@H]1C(F)F: 0.612
CS(=O)(=O)[C@@H]1N[C@H]1C(F)F: 0.763
CS(=O)(=O)[C@@H]1C[N@@]1C(F)F: 0.769
C[S@@](=O)/C(CC(F)F)=N\O: 1.683
C[S@@](=O)[C@H](CC(F)F)N=O: 2.416